Calculated forces (±0.00018 hartree/bohr), one bond to hydrogen stretched or pressed. Atoms in the order of the SMILES, hydrogens last

molecule                        bond    relaxed length (bohr)  length (bohr)  force on H, away from its neighbour (hartree/bohr)  energy above the relaxed shape (hartree)
C=CC/C=C/N[C@@H](C=C)[C@H]1CO1  C9–H24  2.042                  2.654          -0.0934                                             0.0387
CC#C/C=N\CB(O)O                 C1–H12  2.057                  2.675          -0.0873                                             0.0367